Conformers of Fc1ccc(C[C@@H](F)OC(F)(F)F)cc1, calculated (gas phase, atoms numbered as in the SMILES, hydrogens last, ±0.4 kJ/mol)

{"conformer": "1", "shape": "C4-C5-C6-C7 84°; C5-C6-C7-F8 174°; C6-C7-O9-C10 154°; C7-O9-C10-F11 -61°", "delta_e_kj_per_mol": 0.0}
{"conformer": "2", "shape": "C4-C5-C6-C7 94°; C5-C6-C7-F8 64°; C6-C7-O9-C10 153°; C7-O9-C10-F11 177°", "delta_e_kj_per_mol": 1.6}
{"conformer": "3", "shape": "C4-C5-C6-C7 88°; C5-C6-C7-F8 -62°; C6-C7-O9-C10 153°; C7-O9-C10-F11 -64°", "delta_e_kj_per_mol": 3.8}
{"conformer": "4", "shape": "C4-C5-C6-C7 -81°; C5-C6-C7-F8 66°; C6-C7-O9-C10 -46°; C7-O9-C10-F11 77°", "delta_e_kj_per_mol": 11.8}